Reaction enthalpies from bond strengths, computed (isolated molecules, 298.15 K, bond dissociation enthalpies in kcal/mol, from a machine-learned potential, ±0.5 kcal/mol)

CC(=N)OCS(C)=O + hydrogen bromide, Br -> CS(=O)COC(=N)CBr + hydrogen, [H][H]
Broken: C-H in CC(=N)OCS(C)=O 96.4, Br-H in hydrogen bromide, Br 87.2
Formed: C-Br in CS(=O)COC(=N)CBr 62.8, H-H in hydrogen, [H][H] 104.1
ΔH = 183.6 - 166.9 = 16.7 kcal/mol